## Reaction enthalpies from bond strengths, computed (gas phase, 298.15 K, bond dissociation enthalpies in kcal/mol, ±0.5 kcal/mol)

CC(CCO)C(=O)O + ClCl → O=C(O)C(Cl)CCO + CCl; broken C-C in CC(CCO)C(=O)O 82.7, Cl-Cl in ClCl 57.8; formed C-Cl in O=C(O)C(Cl)CCO 74.1, C-Cl in CCl 83.6; ΔH 140.5 - 157.7 = -17.2 kcal/mol

C=CCNC=CC(C)C + ClCl → C=CCNC=CC(C)CCl + Cl; broken C-H in C=CCNC=CC(C)C 102.4, Cl-Cl in ClCl 57.8; formed C-Cl in C=CCNC=CC(C)CCl 85.8, H-Cl in Cl 103.0; ΔH 160.2 - 188.8 = -28.6 kcal/mol